Relaxed molecules: computed positions (Å); atoms in no particular order

atom,x (Å),y (Å),z (Å)
C1,0.144,0.703,1.592
C2,1.245,0.502,-1.829
C3,-1.243,0.150,1.451
H4,-0.643,-1.944,1.198
H5,1.688,-0.920,0.303
H6,-1.907,0.639,2.174
C7,1.305,-1.000,-1.601
C8,0.843,1.199,0.569
C9,-1.083,0.817,-0.947
C10,0.342,1.270,-0.843
H11,2.259,0.904,-1.781
F12,-2.534,-1.793,1.804
H13,1.841,1.583,0.749
H14,0.386,2.320,-1.153
O15,2.064,-1.368,-0.459
H16,0.576,0.689,2.585
H17,0.291,-1.409,-1.539
H18,-2.817,0.007,-0.093
H19,0.872,0.683,-2.840
C20,-1.793,0.318,0.065
C21,-1.261,-1.317,1.841
H22,-1.547,0.903,-1.923
F23,-0.825,-1.463,3.121
H24,1.800,-1.475,-2.445

SMILES: OCC[C@@H]1C=C[C@H](C(F)F)C=C1


atom,x (Å),y (Å),z (Å)
C1,-0.386,1.450,1.257
H2,0.080,1.507,-1.408
H3,-1.024,-1.902,-1.078
H4,-1.815,0.065,0.526
H5,0.640,-2.506,-1.198
O6,-0.997,1.409,2.452
C7,-0.484,0.625,-1.108
C8,-0.011,-1.798,-0.697
N9,0.459,-0.463,-0.961
H10,2.075,0.807,-1.022
H11,1.254,-2.270,1.213
S12,-0.076,-2.248,1.070
C13,1.796,-0.239,-0.847
H14,-0.370,1.768,3.093
H15,-1.180,0.383,-1.913
O16,2.601,-1.111,-0.586
C17,-1.272,0.932,0.157
H18,-2.014,1.705,-0.055
O19,0.726,1.884,1.102

SMILES: O=CN(CS)CCC(=O)O


atom,x (Å),y (Å),z (Å)
N1,-0.898,0.405,-1.533
C2,-0.724,0.021,-0.119
N3,0.593,-3.246,-1.338
C4,1.055,2.703,1.426
H5,0.390,-4.228,-1.281
C6,-0.785,1.571,1.961
H7,-1.589,-0.484,0.306
H8,1.366,-0.712,-0.318
H9,0.841,-2.845,-2.229
H10,1.917,3.330,1.298
H11,-1.507,1.067,-1.984
O12,-0.481,-2.843,0.627
C13,0.354,-0.975,-0.618
O14,0.841,1.783,0.447
C15,0.094,-2.444,-0.367
O16,0.357,-0.783,-3.142
C17,0.008,-0.477,-2.030
H18,-1.664,1.209,2.465
C19,-0.288,1.102,0.790
C20,0.097,2.621,2.378
H21,0.024,3.227,3.263

SMILES: NC(=O)[C@H]1C(=O)N[C@@H]1c1ccco1


atom,x (Å),y (Å),z (Å)
C1,-1.423,-0.104,-0.446
C2,2.677,-0.775,-0.944
H3,1.254,-2.637,1.257
O4,-2.590,-0.350,-0.207
C5,0.111,-0.819,1.471
C6,-0.462,0.306,0.657
N7,-0.172,1.509,0.942
H8,0.036,3.171,-0.277
C9,0.811,-1.880,0.609
C10,-0.767,2.592,0.178
H11,0.806,-0.384,2.185
H12,-0.700,-1.303,2.018
N13,-0.875,-0.171,-1.684
H14,-1.442,-0.535,-2.431
H15,0.123,-0.120,-1.799
H16,-1.469,2.278,-0.598
C17,1.849,-1.301,-0.242
H18,-1.284,3.249,0.875
H19,3.431,-0.327,-1.542
H20,0.084,-2.394,-0.021

SMILES: C#CCC/C(=N/C)C(N)=O


atom,x (Å),y (Å),z (Å)
C1,-1.675,-1.669,-0.900
C2,0.157,1.610,1.614
H3,1.987,-0.379,-1.127
H4,0.372,-2.518,-1.006
H5,3.281,0.909,0.525
H6,-1.040,-0.050,-2.207
H7,3.199,2.602,2.250
H8,-3.609,-1.186,-1.295
H9,-3.246,-2.745,-1.605
N10,-2.892,-1.799,-1.658
C11,-0.407,-2.060,-1.598
H12,1.789,3.066,2.986
C13,1.552,1.633,1.569
C14,-0.711,-0.607,-1.338
H15,-1.705,-1.858,0.168
N16,2.286,2.307,2.551
H17,-1.645,0.873,0.732
H18,-0.362,2.158,2.391
C19,-0.564,0.881,0.678
C20,1.467,0.183,-0.361
C21,0.074,0.153,-0.326
C22,2.200,0.910,0.567
H23,-0.506,-2.417,-2.612

SMILES: Nc1ccc([C@H]2C[C@@H]2N)cc1


atom,x (Å),y (Å),z (Å)
H1,-1.292,-0.795,1.105
H2,2.342,2.707,0.170
C3,1.919,1.800,-0.248
O4,-0.383,-1.531,-1.282
H5,-2.759,0.940,2.097
N6,0.638,1.537,0.395
F7,1.193,-3.090,-1.468
H8,-1.074,1.303,2.490
F9,-0.851,-3.620,-1.037
H10,-1.886,2.211,1.230
H11,1.813,1.939,-1.326
H12,0.531,0.127,-2.005
H13,1.494,-0.759,-0.831
H14,-2.088,0.105,-0.148
H15,2.630,0.986,-0.081
C16,-0.020,0.511,0.031
C17,0.077,-2.704,-0.838
C18,0.487,-0.411,-1.058
C19,-1.351,0.199,0.654
F20,0.374,-2.679,0.469
C21,-1.795,1.225,1.680

SMILES: CC/C(COC(F)(F)F)=N/C


atom,x (Å),y (Å),z (Å)
O1,1.873,1.607,0.079
C2,1.714,-0.617,1.010
H3,-3.279,2.308,0.379
H4,0.848,-2.631,1.082
S5,-1.915,0.400,-2.341
C6,-3.121,1.295,-1.516
H7,2.679,-1.058,0.711
H8,-4.079,1.463,-1.975
C9,-0.789,0.592,-1.050
C10,0.560,-0.065,-1.127
N11,1.717,-0.056,2.345
C12,-2.679,1.722,-0.299
H13,-0.308,-1.296,1.185
H14,2.172,-0.676,3.001
C15,0.497,-1.573,-0.811
C16,1.455,0.481,-0.013
H17,2.235,0.816,2.334
H18,1.348,-2.078,-1.272
H19,-0.806,1.569,0.874
C20,-1.340,1.319,-0.032
H21,1.016,0.145,-2.095
H22,-0.413,-2.032,-1.187
C23,0.617,-1.633,0.715

SMILES: N[C@H]1CC[C@@H](c2cccs2)C1=O


atom,x (Å),y (Å),z (Å)
C1,2.084,0.172,-1.778
H2,1.812,0.473,0.332
H3,-2.955,1.657,3.467
C4,-0.300,2.038,1.394
C5,1.261,-3.332,-1.868
N6,0.875,-1.252,-0.225
O7,0.109,0.982,-0.720
H8,0.474,-1.375,0.693
C9,-1.120,2.214,2.503
H10,0.873,1.472,-2.359
C11,-0.691,1.156,0.393
O12,3.056,-0.511,-1.920
C13,-2.319,1.515,2.605
H14,2.178,-2.844,-2.185
H15,-3.632,0.098,1.669
H16,-0.825,2.901,3.282
S17,0.031,-2.095,-1.439
H18,0.837,-3.905,-2.692
C19,1.222,0.094,-0.506
O20,1.700,1.080,-2.675
H21,1.448,-3.992,-1.025
C22,-2.701,0.639,1.594
C23,-1.884,0.452,0.483
H24,-2.160,-0.223,-0.314
H25,0.626,2.585,1.292

SMILES: CSN[C@H](Oc1ccccc1)C(=O)O